Calculated isomers (isolated molecules, 298.15 K, machine-learned potential, ±0.2 kcal/mol)

C6H13NO

isomer: enthalpy above the lowest of these (kcal/mol)
- N[C@H]1CC[C@@H](CO)C1: 0.0
- N[C@H]1CC[C@H](CO)C1: 3.2

C15H20N4O3

- CCN1CN[C@H]2C[C@@H](NC(=O)c3cccnc3C(=O)OC)[C@H]21: 0.0
- CCN1CN[C@H]2C[C@H](NC(=O)c3cccnc3C(=O)OC)[C@H]21: 2.4
- CCN1CN[C@H]2C[C@@H](NC(=O)c3cccnc3C(=O)OC)[C@@H]21: 27.6
- CCN1CN[C@H]2C[C@H](NC(=O)c3cccnc3C(=O)OC)[C@@H]21: 28.7

C7H10O3

- CC(=O)O[C@H]1C[C@@H]1C(C)=O: 0.0
- CC(=O)O[C@H]1C[C@H]1C(C)=O: 0.6